Tautomers (computed, isolated molecules, 298.15 K, ±0.03 eV)

tautomer A	tautomer B	ΔH (A to B) (eV)	ΔG (A to B) (eV)	B at equilibrium (%)
NC(=O)C=Cc1ccc(NCCO)nc1	N=C(O)C=Cc1ccc(=NCCO)[nH]c1	1.096	1.124	<1
NC(=O)C=Cc1ccc(NCCO)nc1	N=C(O)C=CC1=CCC(=NCCO)N=C1	1.792	1.810	<1
NC(=O)C=Cc1ccc(NCCO)nc1	NC(=O)C=CC1=CCC(=NCCO)N=C1	1.225	1.193	<1
NC(=O)C=Cc1ccc(NCCO)nc1	NC(=O)C=Cc1ccc(=NCCO)[nH]c1	0.525	0.527	<1
NC(=O)CC1CCC(C(N)=O)CC1	N=C(O)CC1CCC(C(=N)O)CC1	0.961	1.029	<1
NC(=O)CC1CCC(C(N)=O)CC1	N=C(O)C1CCC(CC(N)=O)CC1	0.625	0.674	<1
NC(=O)CC1CCC(C(N)=O)CC1	NC(O)=CC1CCC(=C(N)O)CC1	2.161	2.186	<1
NC(=O)CC1CCC(C(N)=O)CC1	NC(=O)CC1CCC(=C(N)O)CC1	1.040	1.042	<1